## Calculated geometry of CC[C@@H](O)CCF, C5H11FO (gas phase, Å, at the energy minimum)

Rotational constants (GHz): 5.200, 1.263, 1.220

18
C5H11FO
C 1.0233 0.8398 2.1293
C 0.4870 -0.2949 1.2687
C -0.0361 0.1799 -0.0773
O 0.9977 0.7785 -0.8586
C -0.5799 -0.9650 -0.9091
C -1.2219 -0.5011 -2.1920
F -2.3399 0.2780 -1.8963
H 1.8792 1.3244 1.6588
H 1.3555 0.4750 3.0995
H 0.2550 1.5947 2.3021
H -0.3269 -0.8005 1.7934
H 1.2700 -1.0358 1.0922
H -0.8372 0.9095 0.0854
H 1.2436 1.6096 -0.4499
H 0.2444 -1.6386 -1.1565
H -1.3093 -1.5272 -0.3244
H -1.5651 -1.3416 -2.7931
H -0.5391 0.1153 -2.7722